Calculated dissociation curves (isolated molecules, molecules kept rigid in the shapes that they have in contact, zero with the same shapes far apart, ±0.4 kJ/mol):

**vinyl alcohol, C=CO and water, O, H···O**

distance (Å): interaction energy (kJ/mol)
- 1.49: -8
- 1.69: -23
- 1.89: -27
- 2.09: -25
- 2.29: -22
- 2.59: -16
- 2.89: -12
- 3.39: -8
- 3.89: -5
- 4.89: -2
- 5.89: -1
- 7.89: 0

**furan, c1ccoc1 and ethylene oxide, C1CO1, C···O**

- 2.82: -5
- 3.02: -14
- 3.22: -16
- 3.42: -15
- 3.62: -13
- 3.92: -10
- 4.22: -7
- 4.72: -4
- 5.22: -3
- 6.22: -1
- 7.22: -1
- 9.22: 0

**C=CCOC=O and c1cnc[nH]1, O···H**

- 1.58: -12
- 1.78: -27
- 1.98: -30
- 2.18: -29
- 2.38: -25
- 2.68: -19
- 2.98: -15
- 3.48: -9
- 3.98: -6
- 4.98: -3
- 5.98: -1
- 7.98: -1

**methanethiol, CS and hydrogen fluoride, F, S···H**

- 1.81: -9
- 2.01: -25
- 2.21: -28
- 2.41: -26
- 2.61: -23
- 2.91: -17
- 3.21: -12
- 3.71: -7
- 4.21: -4
- 5.21: -2
- 6.21: -1
- 8.21: 0

**C=CCC#[N+][O-] and tetrahydrofuran, C1CCOC1, C···O**

- 2.71: -9
- 2.91: -20
- 3.11: -23
- 3.31: -21
- 3.51: -19
- 3.81: -14
- 4.11: -11
- 4.61: -6
- 5.11: -4
- 6.11: -2
- 7.11: -1
- 9.11: 0

**NCCCCF and acetylene, C#C, N···H**

- 1.84: -7
- 2.04: -15
- 2.24: -17
- 2.44: -16
- 2.64: -14
- 2.94: -11
- 3.24: -8
- 3.74: -5
- 4.24: -3
- 5.24: -1
- 6.24: -1
- 8.24: 0